Computed electron affinities of radicals (gas phase, 298.15 K, ±0.5 kcal/mol):

radical: anion, electron affinity (kcal/mol)
C[Si](C)(C)C(=O)[C]1CO1: C[Si](C)(C)C(=O)[C-]1CO1, 40.1